Relaxed molecules: calculated positions (pm); atoms in the order of the SMILES, hydrogens last

## COc1ccc(/C(O)=C/C(=O)CC(=O)O)cc1

atom x y z
C1 541.2 -180.7 -13.0
O2 456.2 -115.5 79.9
C3 328.4 -93.7 42.0
C4 247.1 -30.5 136.8
C5 115.1 -3.5 107.7
C6 60.4 -38.4 -16.6
C7 -79.1 -9.8 -50.9
O8 -119.8 -64.6 -164.2
C9 -163.3 68.0 24.9
C10 -297.6 93.0 -15.8
O11 -345.5 45.1 -121.0
C12 -380.6 183.0 72.9
C13 -528.4 205.3 42.2
O14 -596.6 268.0 118.5
O15 -576.4 154.9 -71.1
C16 142.3 -101.9 -109.8
C17 275.7 -129.5 -81.8
H18 551.6 -122.0 -104.3
H19 637.6 -189.4 35.9
H20 503.5 -280.1 -37.4
H21 289.9 -4.5 232.5
H22 54.0 43.9 183.0
H23 -214.1 -37.4 -176.7
H24 -127.5 113.7 115.5
H25 -374.2 147.3 175.7
H26 -333.7 281.7 73.5
H27 -504.4 105.3 -115.5
H28 101.3 -129.4 -205.8
H29 336.3 -178.1 -156.5

Double bonds: C7=C9, C10=O11, C13=O14
Aromatic bonds: C3:C4, C3:C17, C4:C5, C5:C6, C6:C16, C16:C17

Angles: C1–O2–C3 117°, O2–C3–C4 116°, O2–C3–C17 124°, C4–C3–C17 120°, C3–C4–C5 120°, C4–C5–C6 121°, C5–C6–C7 122°, C5–C6–C16 118°, C7–C6–C16 119°, C6–C7–O8 114°, C6–C7–C9 124°, O8–C7–C9 121°, C7–C9–C10 121°, C9–C10–O11 122°, C9–C10–C12 117°, O11–C10–C12 121°, C10–C12–C13 120°, C12–C13–O14 120°, C12–C13–O15 118°, O14–C13–O15 122°, C6–C16–C17 121°, C3–C17–C16 119°

C7=C9 Z: O8 and C10 on the same side

## O=P(O)(O)O[C@H](CO)c1ccncc1

atom x y z
O1 -235.3 -266.4 50.3
P2 -227.2 -128.4 96.3
O3 -254.1 -115.4 250.2
O4 -328.1 -30.3 23.6
O5 -89.9 -53.6 82.2
C6 -33.1 -13.1 -44.4
C7 10.1 -134.1 -127.0
O8 -97.8 -203.9 -183.5
C9 84.5 75.1 -14.4
C10 121.6 174.6 -104.2
C11 234.6 250.6 -77.4
N12 311.2 234.1 30.7
C13 274.7 138.3 116.1
C14 163.5 56.7 98.5
H15 -241.5 -26.7 284.9
H16 -391.2 -78.8 -30.4
H17 -109.2 42.1 -99.8
H18 72.7 -198.2 -64.1
H19 71.3 -97.4 -209.3
H20 -141.9 -254.5 -113.8
H21 63.5 193.3 -193.5
H22 265.0 328.8 -145.7
H23 337.7 126.0 203.2
H24 138.8 -18.7 171.7

Double bond: O1=P2
Aromatic bonds: C9:C10, C9:C14, C10:C11, C11:N12, N12:C13, C13:C14

Angles: O1–P2–O3 112°, O1–P2–O4 114°, O1–P2–O5 118°, O3–P2–O4 107°, O3–P2–O5 101°, O4–P2–O5 103°, P2–O5–C6 124°, O5–C6–C7 111°, O5–C6–C9 107°, C7–C6–C9 111°, C6–C7–O8 113°, C6–C9–C10 120°, C6–C9–C14 122°, C10–C9–C14 118°, C9–C10–C11 119°, C10–C11–N12 124°, C11–N12–C13 117°, N12–C13–C14 124°, C9–C14–C13 119°

C6 [C@H]: H17, C7, C9 anticlockwise seen from O5

## C/N=C(\Cc1ccncc1)c1ccc(C#N)cc1

atom x y z
C1 158.8 299.6 17.3
N2 40.9 227.6 62.6
C3 43.4 100.2 68.8
C4 162.4 14.1 32.7
C5 157.6 -39.9 -108.4
C6 82.8 20.5 -208.9
C7 85.2 -34.0 -336.9
N8 155.5 -142.1 -370.7
C9 227.0 -199.7 -273.6
C10 231.0 -153.1 -142.9
C11 -80.7 31.3 113.5
C12 -98.1 -106.1 95.6
C13 -215.0 -168.7 136.7
C14 -315.7 -94.0 197.2
C15 -436.4 -158.2 240.7
N16 -533.9 -210.0 275.9
C17 -299.5 43.7 215.7
C18 -183.0 105.4 173.7
H19 231.1 308.1 98.8
H20 208.1 252.8 -68.1
H21 129.0 400.2 -10.9
H22 253.8 72.3 45.1
H23 169.3 -69.3 102.4
H24 22.4 107.9 -188.6
H25 27.3 11.7 -416.1
H26 283.4 -287.6 -301.8
H27 290.7 -204.9 -68.9
H28 -21.5 -165.5 47.7
H29 -228.4 -274.9 122.1
H30 -378.2 100.9 262.7
H31 -168.9 211.6 186.6

Double bond: N2=C3
Triple bond: C15#N16
Aromatic bonds: C5:C6, C5:C10, C6:C7, C7:N8, N8:C9, C9:C10, C11:C12, C11:C18, C12:C13, C13:C14, C14:C17, C17:C18

Angles: C1–N2–C3 120°, N2–C3–C4 125°, N2–C3–C11 117°, C4–C3–C11 118°, C3–C4–C5 114°, C4–C5–C6 122°, C4–C5–C10 120°, C6–C5–C10 117°, C5–C6–C7 119°, C6–C7–N8 124°, C7–N8–C9 117°, N8–C9–C10 124°, C5–C10–C9 119°, C3–C11–C12 121°, C3–C11–C18 120°, C12–C11–C18 119°, C11–C12–C13 121°, C12–C13–C14 120°, C13–C14–C15 120°, C13–C14–C17 120°, C15–C14–C17 120°, C14–C15–N16 180°, C14–C17–C18 120°, C11–C18–C17 121°

N2=C3 E: C1 and C11 on opposite sides

## CN(/C=C/C(=O)O)CCF

atom x y z
C1 176.2 -59.3 5.5
N2 32.5 -76.7 7.9
C3 -45.2 21.8 57.7
C4 -3.5 137.8 113.4
C5 -104.6 227.4 167.1
O6 -224.4 209.2 168.7
O7 -49.8 340.3 218.3
C8 -27.4 -179.8 -73.9
C9 -36.2 -144.0 -220.6
F10 91.7 -132.3 -273.3
H11 206.2 19.9 -63.5
H12 211.3 -34.0 105.5
H13 222.8 -152.1 -26.3
H14 -152.0 3.5 54.0
H15 99.9 167.5 119.6
H16 -124.2 392.2 251.0
H17 30.2 -271.8 -62.8
H18 -128.4 -198.9 -37.2
H19 -88.3 -221.9 -276.3
H20 -86.6 -48.5 -234.7

Double bonds: C3=C4, C5=O6

Angles: C1–N2–C3 119°, C1–N2–C8 119°, C3–N2–C8 119°, N2–C3–C4 127°, C3–C4–C5 118°, C4–C5–O6 127°, C4–C5–O7 112°, O6–C5–O7 121°, N2–C8–C9 114°, C8–C9–F10 110°

C3=C4 E: N2 and C5 on opposite sides